One bond to hydrogen stretched or pressed: calculated positions (bohr) and forces (hartree/bohr, ±0.00018); atoms in the order of the SMILES, hydrogens last

| molecule | bond | relaxed length (bohr) | length (bohr) | force on H, away from its neighbour (hartree/bohr) | energy above the relaxed shape (hartree) |
| --- | --- | --- | --- | --- | --- |
| COC(=O)[C@@H]1CC[C@@H]1c1cccs1 | C7–H21 | 2.055 | 2.466 | -0.0779 | 0.0197 |
| C=C[C@@H](OC(=O)CNC(C)=O)C(N)=O | C1–H16 | 2.040 | 1.794 | 0.1311 | 0.0141 |
| Cl[C@@H](CCBr)c1ccncc1 | C2–H12 | 2.054 | 1.890 | 0.0724 | 0.0054 |
| C=C[C@@H](CO)N/C=C\CC(C)=O | C2–H15 | 2.051 | 1.887 | 0.0746 | 0.0057 |

COC(=O)[C@@H]1CC[C@@H]1c1cccs1

atom x y z Fx Fy Fz
C1 0.737 -3.465 4.366 0.0001 -0.0002 0.0002
O2 -0.720 -3.219 2.101 -0.0001 0.0001 -0.0002
C3 0.653 -2.837 0.007 0.0011 -0.0002 0.0001
O4 2.934 -2.842 -0.025 -0.0010 -0.0004 0.0003
C5 -1.023 -2.280 -2.207 0.0001 0.0003 -0.0002
C6 0.398 -2.241 -4.747 0.0029 0.0009 0.0021
C7 0.774 0.636 -4.455 0.0586 0.0120 0.0294
C8 -1.386 0.664 -2.491 0.0045 0.0002 0.0014
C9 -1.171 2.302 -0.216 0.0000 0.0003 0.0004
C10 0.968 3.125 0.990 -0.0005 -0.0001 0.0002
C11 0.440 4.534 3.216 0.0002 -0.0001 0.0001
C12 -2.089 4.752 3.673 -0.0004 0.0002 0.0001
S13 -3.830 3.254 1.398 -0.0001 -0.0001 0.0000
H14 1.984 -5.092 4.242 0.0000 0.0000 0.0000
H15 1.860 -1.770 4.666 -0.0001 0.0001 0.0000
H16 -0.628 -3.707 5.874 0.0000 0.0000 0.0000
H17 -2.757 -3.372 -2.060 0.0001 0.0002 -0.0001
H18 -0.864 -2.705 -6.302 -0.0001 0.0007 -0.0005
H19 2.091 -3.395 -4.846 -0.0001 -0.0003 -0.0001
H20 0.531 1.826 -6.112 0.0033 0.0010 0.0014
H21 2.947 1.128 -3.398 -0.0683 -0.0155 -0.0341
H22 -3.190 0.981 -3.431 -0.0003 0.0005 -0.0009
H23 2.850 2.719 0.319 0.0001 0.0002 0.0002
H24 1.872 5.356 4.413 0.0000 0.0000 0.0000
H25 -3.015 5.728 5.200 0.0000 0.0000 0.0000

C=C[C@@H](OC(=O)CNC(C)=O)C(N)=O

atom x y z Fx Fy Fz
C1 4.730 -4.609 3.363 -0.0667 0.0906 -0.0593
C2 3.281 -3.036 4.682 -0.0008 0.0015 -0.0021
C3 1.715 -0.958 3.573 0.0002 0.0002 0.0004
O4 1.856 -1.080 0.873 -0.0001 -0.0004 0.0003
C5 1.535 1.102 -0.370 0.0002 0.0007 -0.0004
O6 1.173 3.123 0.597 -0.0001 -0.0002 0.0000
C7 1.703 0.678 -3.205 -0.0002 -0.0009 0.0002
N8 -0.128 2.202 -4.521 0.0005 0.0006 -0.0003
C9 -2.604 1.873 -3.940 -0.0007 -0.0014 0.0011
C10 -4.440 3.715 -5.075 -0.0003 0.0005 0.0004
O11 -3.271 0.148 -2.551 0.0003 0.0010 -0.0008
C12 -0.998 -1.162 4.561 0.0000 0.0003 0.0001
N13 -2.840 -1.513 2.845 -0.0001 0.0001 0.0006
O14 -1.335 -1.050 6.834 -0.0001 -0.0002 -0.0002
H15 4.870 -4.491 1.331 -0.0012 0.0016 -0.0002
H16 5.670 -5.890 4.197 0.0687 -0.0935 0.0611
H17 3.123 -3.179 6.714 0.0001 -0.0003 0.0000
H18 2.400 0.881 4.200 -0.0001 -0.0002 0.0000
H19 1.390 -1.313 -3.606 0.0001 0.0005 0.0001
H20 3.590 1.197 -3.834 0.0001 0.0001 0.0000
H21 0.417 3.844 -5.298 -0.0001 -0.0002 0.0000
H22 -6.059 2.678 -5.793 0.0000 -0.0001 0.0000
H23 -5.097 4.971 -3.582 0.0002 -0.0004 -0.0004
H24 -3.610 4.837 -6.582 0.0001 0.0001 -0.0001
H25 -2.580 -1.308 0.970 0.0000 0.0000 -0.0003
H26 -4.618 -1.490 3.507 0.0000 -0.0001 -0.0001

Cl[C@@H](CCBr)c1ccncc1

atom x y z Fx Fy Fz
Cl1 -3.419 4.180 1.544 -0.0002 0.0003 0.0002
C2 -1.087 2.504 -0.264 0.0132 -0.0174 0.0662
C3 1.516 3.468 0.507 0.0006 -0.0011 0.0014
C4 3.662 2.161 -0.862 -0.0004 0.0004 -0.0002
Br5 3.530 2.744 -4.498 -0.0003 0.0001 0.0001
C6 -1.372 -0.298 0.098 0.0004 0.0003 0.0016
C7 -1.384 -1.401 2.488 -0.0002 -0.0006 -0.0007
C8 -1.526 -4.012 2.674 0.0002 0.0004 0.0001
N9 -1.652 -5.563 0.682 0.0000 0.0001 -0.0007
C10 -1.646 -4.486 -1.596 -0.0002 -0.0002 0.0005
C11 -1.510 -1.888 -1.985 0.0002 -0.0002 0.0002
H12 -1.430 2.945 -2.070 -0.0138 0.0174 -0.0689
H13 1.769 3.139 2.530 0.0002 0.0001 0.0000
H14 1.596 5.499 0.187 0.0001 0.0005 -0.0001
H15 3.615 0.125 -0.629 0.0000 -0.0003 0.0001
H16 5.480 2.890 -0.260 0.0003 0.0001 0.0001
H17 -1.325 -0.250 4.174 0.0001 0.0002 0.0003
H18 -1.540 -4.912 4.510 -0.0001 -0.0001 0.0002
H19 -1.759 -5.758 -3.193 0.0001 0.0000 0.0000
H20 -1.497 -1.130 -3.882 0.0000 0.0001 -0.0004

C=C[C@@H](CO)N/C=C\CC(C)=O

atom x y z Fx Fy Fz
C1 -1.564 -0.884 5.783 0.0012 0.0015 0.0012
C2 -0.447 -1.725 3.691 0.0330 0.0476 0.0415
C3 2.105 -0.865 2.809 0.0012 0.0010 0.0020
C4 4.009 -3.024 2.790 -0.0004 0.0006 0.0001
O5 6.419 -2.181 2.030 0.0002 0.0003 -0.0005
N6 2.030 0.193 0.255 0.0000 0.0002 -0.0002
C7 1.021 2.594 -0.025 -0.0002 0.0005 -0.0002
C8 -0.048 3.509 -2.137 0.0003 -0.0005 0.0004
C9 -0.386 1.938 -4.495 -0.0001 0.0007 -0.0002
C10 -2.361 -0.061 -3.957 -0.0001 0.0000 -0.0002
C11 -5.079 0.671 -4.332 -0.0003 0.0001 0.0000
O12 -1.757 -2.134 -3.165 0.0001 0.0000 0.0000
H13 -0.650 0.495 6.987 -0.0005 -0.0003 0.0000
H14 -3.410 -1.547 6.350 0.0001 -0.0001 -0.0002
H15 -1.319 -2.984 2.589 -0.0347 -0.0498 -0.0434
H16 2.819 0.609 4.067 0.0001 -0.0002 -0.0002
H17 4.197 -3.806 4.682 -0.0001 0.0000 0.0001
H18 3.313 -4.524 1.540 0.0000 -0.0003 -0.0002
H19 6.135 -1.085 0.604 0.0000 -0.0003 0.0003
H20 1.319 -1.063 -1.006 -0.0003 -0.0002 -0.0004
H21 1.237 3.803 1.612 -0.0001 -0.0001 -0.0001
H22 -0.680 5.447 -2.140 0.0000 0.0001 0.0000
H23 1.369 0.991 -5.017 0.0002 -0.0002 0.0000
H24 -0.984 3.136 -6.059 0.0001 -0.0005 0.0003
H25 -5.446 0.876 -6.351 0.0001 -0.0001 0.0002
H26 -5.445 2.496 -3.452 0.0000 -0.0001 -0.0001
H27 -6.318 -0.763 -3.548 0.0000 0.0001 0.0000